Calculated conformers (gas phase, atoms numbered as in the SMILES, hydrogens last, machine-learned potential, ±0.1 kcal/mol)

CC(=O)O/C=N\C(=O)C[N+](=O)[O-]:

conformer	shape	relative energy (kcal/mol)
1	C1-C2-O4-C5 173°; C2-O4-C5-N6 -170°; C5-N6-C7-O8 -99°; N6-C7-C9-N10 -63°; C7-C9-N10-O11 88°	0.00
2	C1-C2-O4-C5 176°; C2-O4-C5-N6 -177°; C5-N6-C7-O8 -78°; N6-C7-C9-N10 -35°; C7-C9-N10-O11 -58°	0.21
3	C1-C2-O4-C5 -178°; C2-O4-C5-N6 176°; C5-N6-C7-O8 80°; N6-C7-C9-N10 31°; C7-C9-N10-O11 -117°	0.22
4	C1-C2-O4-C5 180°; C2-O4-C5-N6 177°; C5-N6-C7-O8 -84°; N6-C7-C9-N10 -179°; C7-C9-N10-O11 87°	1.13

C[C@H]([C@H](Oc1cnncn1)c1cncc2c1NCO2)C(F)(F)F:

conformer	shape	relative energy (kcal/mol)
1	C1-C2-C3-O4 -169°; C2-C3-O4-C5 -65°; C3-O4-C5-C6 -179°; C2-C3-C11-C12 -144°; C1-C2-C20-F21 -50°; hydrogen bond N17-H···N10 2.11 Å	0.00
2	C1-C2-C3-O4 62°; C2-C3-O4-C5 83°; C3-O4-C5-C6 177°; C2-C3-C11-C12 -97°; C1-C2-C20-F21 -67°	0.49
3	C1-C2-C3-O4 167°; C2-C3-O4-C5 158°; C3-O4-C5-C6 178°; C2-C3-C11-C12 -123°; C1-C2-C20-F21 -177°	1.53
4	C1-C2-C3-O4 65°; C2-C3-O4-C5 84°; C3-O4-C5-C6 178°; C2-C3-C11-C12 80°; C1-C2-C20-F21 -179°	1.84
5	C1-C2-C3-O4 -163°; C2-C3-O4-C5 -68°; C3-O4-C5-C6 -175°; C2-C3-C11-C12 18°; C1-C2-C20-F21 71°	2.18

C[C@H]([C@@H](Oc1cnncn1)c1cncc2c1NCO2)C(F)(F)F:

conformer	shape	relative energy (kcal/mol)
1	C1-C2-C3-O4 -53°; C2-C3-O4-C5 -161°; C3-O4-C5-C6 -178°; C2-C3-C11-C12 -92°; C1-C2-C20-F21 179°	0.00
2	C1-C2-C3-O4 -56°; C2-C3-O4-C5 -157°; C3-O4-C5-C6 -178°; C2-C3-C11-C12 -66°; C1-C2-C20-F21 56°	0.30
3	C1-C2-C3-O4 -50°; C2-C3-O4-C5 -161°; C3-O4-C5-C6 -179°; C2-C3-C11-C12 -92°; C1-C2-C20-F21 62°	1.03
4	C1-C2-C3-O4 67°; C2-C3-O4-C5 -154°; C3-O4-C5-C6 -175°; C2-C3-C11-C12 131°; C1-C2-C20-F21 -165°	1.66

CC(=O)C[C@H]1NC(=O)[C@@H]1c1cccs1:

conformer	shape	relative energy (kcal/mol)
1	C1-C2-C4-C5 175°; C2-C4-C5-N6 66°; C7-C9-C10-C11 7°	0.00
2	C1-C2-C4-C5 174°; C2-C4-C5-N6 65°; C7-C9-C10-C11 132°	0.77
3	C1-C2-C4-C5 177°; C2-C4-C5-N6 66°; C7-C9-C10-C11 -127°	1.29
4	C1-C2-C4-C5 167°; C2-C4-C5-N6 -177°; C7-C9-C10-C11 -139°	2.28

CC(=O)[C@H](O)Cc1ccc(Cl)cc1:

conformer	shape	relative energy (kcal/mol)
1	C1-C2-C4-O5 -180°; C2-C4-O5-H18 1°; C2-C4-C6-C7 55°; C4-C6-C7-C8 -113°; hydrogen bond O5-H···O3 1.97 Å	0.00
2	C1-C2-C4-O5 180°; C2-C4-O5-H18 3°; C2-C4-C6-C7 53°; C4-C6-C7-C8 -116°; hydrogen bond O5-H···O3 1.97 Å	0.01
3	C1-C2-C4-O5 -179°; C2-C4-O5-H18 1°; C2-C4-C6-C7 -175°; C4-C6-C7-C8 -81°; hydrogen bond O5-H···O3 1.97 Å	0.69
4	C1-C2-C4-O5 -175°; C2-C4-O5-H18 -2°; C2-C4-C6-C7 -74°; C4-C6-C7-C8 -61°; hydrogen bond O5-H···O3 1.95 Å	0.85
5	C1-C2-C4-O5 -150°; C2-C4-O5-H18 -25°; C2-C4-C6-C7 -63°; C4-C6-C7-C8 -73°; hydrogen bond O5-H···O3 2.07 Å	0.90

C[Si](C)(C)C1=C[C@H]1N:

conformer	shape	relative energy (kcal/mol)
1	C1-Si2-C5-C6 -6°; C6-C7-N8-H20 35°	0.00
2	C1-Si2-C5-C6 12°; C6-C7-N8-H20 -97°	0.07